## Electron affinities of radicals (calculated, gas phase, 298.15 K, ±1.7 kJ/mol)

{"radical": "[O]B(O)C=S", "anion": "[O-]B(O)C=S", "electron_affinity_kj_per_mol": 319.5}